A distorted molecule, calculated positions (Å) and forces (eV/Å, ±0.009). Atoms in the order of the SMILES, hydrogens last

CC(C)C(=N)Cc1cccs1

Energy above the relaxed shape: 1.289 eV

{"atoms": ["C", "C", "C", "C", "N", "C", "C", "C", "C", "C", "S", "H", "H", "H", "H", "H", "H", "H", "H", "H", "H", "H", "H", "H"],
 "positions": [[-1.56, 2.524, -0.2], [-0.606, 1.935, 0.84], [0.745, 2.653, 0.969], [-0.386, 0.523, 0.751], [-0.539, -0.299, 1.838], [-0.073, -0.07, -0.665], [0.49, -1.464, -0.683], [-0.311, -2.598, -0.943], [0.467, -3.882, -0.823], [1.796, -3.586, -0.492], [2.071, -1.915, -0.325], [-1.729, 3.588, 0.058], [-1.062, 2.492, -1.123], [-2.481, 1.992, -0.155], [-1.09, 2.002, 1.873], [0.599, 3.751, 1.051], [1.261, 2.559, 0.064], [1.347, 2.251, 1.698], [-0.305, -1.229, 1.497], [0.668, 0.676, -1.111], [-0.874, -0.039, -1.28], [-1.323, -2.564, -1.175], [0.153, -4.819, -1.076], [2.633, -4.242, -0.395]],
 "forces": [[0.891, 0.941, 1.898], [-0.884, 1.82, 3.112], [-2.217, 1.806, -1.535], [-0.618, -5.723, 1.629], [0.673, 3.106, -3.519], [4.252, 1.292, 2.219], [-2.353, -1.372, -0.497], [3.774, -1.214, 0.921], [1.411, 5.067, 0.493], [-1.755, -0.081, -0.47], [0.826, 0.215, 0.286], [-0.035, -0.572, -0.188], [0.176, -0.102, -1.641], [-0.704, -0.323, -0.391], [0.393, 0.294, -1.206], [0.042, -0.669, 0.474], [0.958, -0.278, -1.554], [1.115, -0.699, 1.96], [-0.045, -0.28, 0.121], [-0.714, -1.0, 0.33], [-2.797, 0.143, -1.723], [-1.549, 0.164, -0.367], [-1.004, -2.201, -0.412], [0.165, -0.335, 0.058]]}